Computed isomers (gas phase, 298.15 K)

**C11H17N3O (±0.7 kcal/mol)**

| isomer | relative enthalpy (kcal/mol) |
| --- | --- |
| CO/C(CN(C)C)=N/Cc1ccncc1 | 46.0 |
| CN(C)CC(=N)OCc1ccc(N)cc1 | 30.4 |
| CN(C)CNC(=O)NCc1ccccc1 | 10.6 |
| CC(C)CNC(=O)[C@@H](N)c1ccncc1 | 5.3 |
| Cc1ccc(CNC(=O)[C@@H](N)CN)cc1 | 1.9 |
| NCCNC(=O)NCCc1ccccc1 | 1.2 |
| CC[C@@H](N)C(=O)NCc1ccc(N)cc1 | 0.2 |
| CCCNC(=O)[C@@H](N)c1ccc(N)cc1 | 0.0 |

**C9H8N2O (±0.2 kcal/mol)**

| isomer | relative enthalpy (kcal/mol) |
| --- | --- |
| N#Cc1ccc([C@@H]2N[C@H]2O)cc1 | 0.6 |
| N#Cc1ccc([C@@H]2N[C@@H]2O)cc1 | 0.0 |

**C17H20 (±0.3 kcal/mol)**

| isomer | relative enthalpy (kcal/mol) |
| --- | --- |
| C=C[C@@H](Cc1ccccc1)C[C@H](C#CC)C=C | 0.3 |
| C=C[C@@H](Cc1ccccc1)C[C@@H](C#CC)C=C | 0.0 |

**C8H13F (±0.19 kcal/mol)**

| isomer | relative enthalpy (kcal/mol) |
| --- | --- |
| F[C@@H]1CC[C@@H](C2CC2)C1 | 0.1 |
| F[C@@H]1CC[C@H](C2CC2)C1 | 0.0 |

**C4H9BO (±0.3 kcal/mol)**

| isomer | relative enthalpy (kcal/mol) |
| --- | --- |
| CCB[C@@H]1CO1 | 39.7 |
| OCBC1CC1 | 32.7 |
| C=CCBCO | 30.1 |
| C=C(C)BCO | 27.2 |
| CBCC(C)=O | 4.8 |
| CB(C)CC=O | 0.0 |

**C8H13ClO (±0.5 kcal/mol)**

| isomer | relative enthalpy (kcal/mol) |
| --- | --- |
| C#CC[C@@H](Cl)CCCOC | 40.9 |
| O=C[C@@H](CCCl)C1CCC1 | 13.3 |
| C=C(C)CC[C@@H](Cl)C(C)=O | 0.5 |
| C=CC[C@@H](Cl)CCC(C)=O | 0.0 |

**C5H6F3NO4S (±0.2 kcal/mol)**

| isomer | relative enthalpy (kcal/mol) |
| --- | --- |
| CS(=O)(=O)/C=N\OC(=O)CC(F)(F)F | 2.4 |
| CS(=O)(=O)/C=N/OC(=O)CC(F)(F)F | 0.0 |

**C5H7F3O2S (±0.5 kcal/mol)**

| isomer | relative enthalpy (kcal/mol) |
| --- | --- |
| C=C[C@@H](OC(F)(F)F)[S@@](C)=O | 38.2 |
| FC(F)(F)OCSC[C@@H]1CO1 | 37.0 |
| C[S@@](=O)/C=C/COC(F)(F)F | 35.9 |
| COCC(=S)COC(F)(F)F | 34.0 |
| C[S@@](=O)/C=C(\O)CC(F)(F)F | 23.3 |
| COCOC(=S)CC(F)(F)F | 22.4 |
| CS(=O)(=O)/C=C/CC(F)(F)F | 21.0 |
| CSC/C(O)=C\OC(F)(F)F | 18.9 |
| CS/C=C/[C@@H](O)OC(F)(F)F | 17.6 |
| OCCCC(=S)OC(F)(F)F | 16.2 |
| O=C(CS)C[C@@H](O)C(F)(F)F | 4.4 |
| COC(=O)CSCC(F)(F)F | 0.0 |